Isomers of C13H10F3NO, computed (isolated molecules, 298.15 K, ±0.3 kcal/mol):

isomer,ΔH relative to the lowest isomer listed (kcal/mol)
C=C(CO/C=C/C#N)c1ccc(C(F)(F)F)cc1,0.0
C=C(CO/C=C\C#N)c1ccc(C(F)(F)F)cc1,0.6